**Calculated enthalpies of homolysis (isolated molecules, 298.15 K, some bonds left out, from a machine-learned potential, ±0.5 kcal/mol)**

N#CCC(=O)C(O)C1CO1

bond: radicals formed | enthalpy of homolysis (kcal/mol)
- C-C: [C]#N + [CH2]C(=O)C(O)C1CO1 | 110.6
- O-H: N#CCC(=O)C([O])C1CO1 + [H] | 109.9
- C-H: N#CCC(=O)C(O)C1[CH]O1 + [H] | 105.5
- C-H: N#CCC(=O)C(O)[C]1CO1 + [H] | 104.8
- C-H: N#C[CH]C(=O)C(O)C1CO1 + [H] | 89.8
- C-O: N#CCC(=O)[CH]C1CO1 + [OH] | 86.4
- C-H: N#CCC(=O)[C](O)C1CO1 + [H] | 81.0
- C-C: N#CC[C]=O + O[CH]C1CO1 | 79.3
- C-C: [CH2]C#N + O=[C]C(O)C1CO1 | 76.6
- C-C: N#CCC(=O)[CH]O + [CH]1CO1 | 76.3

CC(=O)C=CCl

- C-H: CC(=O)[C]=CCl + [H] | 112.6
- C-H: CC(=O)C=[C]Cl + [H] | 107.9
- C-C: C[C]=O + [CH]=CCl | 96.1
- C-H: [CH2]C(=O)C=CCl + [H] | 95.8
- C-Cl: [CH]=CC(C)=O + [Cl] | 94.0
- C-C: [CH3] + O=[C]C=CCl | 84.5

FC(F)(F)OC=C=CCOc1ccccc1

- C-F: [F] + F[C](F)OC=C=CCOc1ccccc1 | 127.3
- C-H: FC(F)(F)OC=C=CCOc1cc[c]cc1 + [H] | 113.7
- C-H: FC(F)(F)OC=C=CCOc1c[c]ccc1 + [H] | 112.1
- C-H: FC(F)(F)OC=C=CCOc1[c]cccc1 + [H] | 111.9
- C-O: [O]CC=C=COC(F)(F)F + [c]1ccccc1 | 101.6
- C-H: FC(F)(F)O[C]=C=CCOc1ccccc1 + [H] | 100.1
- C-H: FC(F)(F)OC=C=[C]COc1ccccc1 + [H] | 88.2
- C-O: [O]C(F)(F)F + [CH]=C=CCOc1ccccc1 | 83.4
- C-H: FC(F)(F)OC=C=C[CH]Oc1ccccc1 + [H] | 82.7
- C-O: F[C](F)F + [O]C=C=CCOc1ccccc1 | 79.8
- C-C: [CH]=C=COC(F)(F)F + [CH2]Oc1ccccc1 | 75.4
- C-O: [CH2]C=C=COC(F)(F)F + [O]c1ccccc1 | 52.1

C#Cc1cccc2cc(C)[nH]c12

- C-C: [C]#C + Cc1cc2ccc[c]c2[nH]1 | 142.6
- C-H: [C]#Cc1cccc2cc(C)[nH]c12 + [H] | 125.8
- C-H: C#Cc1cccc2[c]c(C)[nH]c12 + [H] | 119.9
- C-H: C#Cc1[c]ccc2cc(C)[nH]c12 + [H] | 114.2
- C-H: C#Cc1c[c]cc2cc(C)[nH]c12 + [H] | 113.2
- C-H: C#Cc1cc[c]c2cc(C)[nH]c12 + [H] | 113.2
- C-C: C#Cc1cccc2c[c][nH]c12 + [CH3] | 111.7
- C-H: C#Cc1cccc2cc([CH2])[nH]c12 + [H] | 87.1

CN(C)CCc1cccc(-c2ccccc2)c1

- C-C: CN(C)CCc1c[c]ccc1 + [c]1ccccc1 | 117.9
- C-H: CN(C)CCc1[c]ccc(-c2ccccc2)c1 + [H] | 113.0
- C-H: CN(C)CCc1cccc(-c2cc[c]cc2)c1 + [H] | 112.9
- C-H: CN(C)CCc1cc[c]c(-c2ccccc2)c1 + [H] | 112.8
- C-H: CN(C)CCc1cccc(-c2c[c]ccc2)c1 + [H] | 112.5
- C-H: CN(C)CCc1c[c]cc(-c2ccccc2)c1 + [H] | 112.5
- C-H: CN(C)CCc1cccc(-c2[c]cccc2)c1 + [H] | 112.5
- C-H: CN(C)CCc1[c]c(-c2ccccc2)ccc1 + [H] | 112.4
- C-C: [CH2]CN(C)C + [c]1cccc(-c2ccccc2)c1 | 102.6
- C-H: [CH2]N(C)CCc1cccc(-c2ccccc2)c1 + [H] | 92.0
- C-H: CN(C)[CH]Cc1cccc(-c2ccccc2)c1 + [H] | 91.9
- C-H: CN(C)C[CH]c1cccc(-c2ccccc2)c1 + [H] | 88.1
- C-N: C[N]C + [CH2]Cc1cccc(-c2ccccc2)c1 | 79.7
- C-N: [CH3] + C[N]CCc1cccc(-c2ccccc2)c1 | 77.8
- C-C: [CH2]N(C)C + [CH2]c1cccc(-c2ccccc2)c1 | 69.2

NC(=O)C1CCCC(N)N1

- N-H: [NH]C(=O)C1CCCC(N)N1 + [H] | 115.4
- N-H: [NH]C1CCCC(C(N)=O)N1 + [H] | 101.8
- C-H: NC(=O)C1CC[CH]C(N)N1 + [H] | 100.8
- C-H: NC(=O)C1[CH]CCC(N)N1 + [H] | 100.1
- C-N: [NH2] + NC1CCCC([C]=O)N1 | 99.3
- C-H: NC(=O)C1C[CH]CC(N)N1 + [H] | 99.0
- N-H: NC(=O)C1CCCC(N)[N]1 + [H] | 93.5
- C-H: N[C]1CCCC(C(N)=O)N1 + [H] | 90.9
- C-N: NC(=O)C1CCC[CH]N1 + [NH2] | 83.8
- C-C: N[C]=O + NC1CCC[CH]N1 | 81.5

CC(=O)NC=CCCl

- C-N: CC([NH])=O + [CH]=CCCl | 111.1
- C-H: CC(=O)NC=[C]CCl + [H] | 111.0
- C-H: CC(=O)N[C]=CCCl + [H] | 110.2
- C-C: [CH]=CNC(C)=O + [CH2]Cl | 100.8
- C-H: [CH2]C(=O)NC=CCCl + [H] | 98.3
- N-H: CC(=O)[N]C=CCCl + [H] | 94.8
- C-C: [CH3] + O=[C]NC=CCCl | 90.0
- C-H: CC(=O)NC=C[CH]Cl + [H] | 83.3
- C-N: C[C]=O + [NH]C=CCCl | 82.2
- C-Cl: [CH2]C=CNC(C)=O + [Cl] | 67.7